Calculated reaction enthalpies from bond strengths (gas phase, 298.15 K, bond dissociation enthalpies in kcal/mol, ±0.6 kcal/mol):

COCC(C)F + hydrogen peroxide (OO) -> methanol (CO) + COCC(O)F
Broken: C-C in COCC(C)F 93.0, O-O in hydrogen peroxide (OO) 50.1
Formed: C-O in methanol (CO) 91.8, C-O in COCC(O)F 105.4
ΔH = 143.1 - 197.2 = -54.1 kcal/mol

COc1ccc(C(C)F)cc1 + hydrogen fluoride (F) -> COc1ccc(F)cc1 + CCF
Broken: C-C in COc1ccc(C(C)F)cc1 103.8, F-H in hydrogen fluoride (F) 136.3
Formed: C-F in COc1ccc(F)cc1 126.5, C-H in CCF 99.2
ΔH = 240.1 - 225.7 = 14.4 kcal/mol

COc1ccc(C(F)CC=O)cc1 + hydrogen peroxide (OO) -> COc1ccc(O)cc1 + O=CCC(O)F
Broken: C-C in COc1ccc(C(F)CC=O)cc1 105.0, O-O in hydrogen peroxide (OO) 50.1
Formed: C-O in COc1ccc(O)cc1 110.8, C-O in O=CCC(O)F 105.6
ΔH = 155.1 - 216.4 = -61.3 kcal/mol

COc1ccc(CC(F)C(F)(F)F)cc1 + methane (C) -> COc1ccc(CC(C)F)cc1 + fluoroform (FC(F)F)
Broken: C-C in COc1ccc(CC(F)C(F)(F)F)cc1 97.8, C-H in methane (C) 104.7
Formed: C-C in COc1ccc(CC(C)F)cc1 92.8, C-H in fluoroform (FC(F)F) 106.6
ΔH = 202.5 - 199.4 = 3.1 kcal/mol